# Calculated bonds broken and formed (gas phase, 298.15 K, bond dissociation enthalpies in kcal/mol, machine-learned potential, ±0.5 kcal/mol)

ONc1cncnc1 + Cl -> ONc1cncnc1Cl + [H][H]; broken C-H in ONc1cncnc1 105.6, Cl-H in Cl 103.0; formed C-Cl in ONc1cncnc1Cl 92.3, H-H in [H][H] 104.1; ΔH 208.6 - 196.4 = 12.2 kcal/mol